Bond dissociation enthalpy by substituent (calculated, gas phase, 298.15 K, machine-learned potential, ±0.02 eV):

substituent	molecule	product	bond dissociation enthalpy (eV)
acetoxy	CC(=O)OCNS(=O)(=O)c1cccc(O)c1	CC(=O)OCNS(=O)(=O)c1cc[c]c(O)c1 + [H]	4.997
bromo	O=S(=O)(NCBr)c1cccc(O)c1	O=S(=O)(NCBr)c1cc[c]c(O)c1 + [H]	4.999
isopropyl	CC(C)CNS(=O)(=O)c1cccc(O)c1	CC(C)CNS(=O)(=O)c1cc[c]c(O)c1 + [H]	4.950
mercapto	O=S(=O)(NCS)c1cccc(O)c1	O=S(=O)(NCS)c1cc[c]c(O)c1 + [H]	4.945
amino	NCNS(=O)(=O)c1cccc(O)c1	NCNS(=O)(=O)c1cc[c]c(O)c1 + [H]	4.949
acetyl	CC(=O)CNS(=O)(=O)c1cccc(O)c1	CC(=O)CNS(=O)(=O)c1cc[c]c(O)c1 + [H]	4.928
formyl	O=CCNS(=O)(=O)c1cccc(O)c1	O=CCNS(=O)(=O)c1cc[c]c(O)c1 + [H]	4.929
fluoro	O=S(=O)(NCF)c1cccc(O)c1	O=S(=O)(NCF)c1cc[c]c(O)c1 + [H]	4.951
H	CNS(=O)(=O)c1cccc(O)c1	CNS(=O)(=O)c1cc[c]c(O)c1 + [H]	4.946
hydroxymethyl	O=S(=O)(NCCO)c1cccc(O)c1	O=S(=O)(NCCO)c1cc[c]c(O)c1 + [H]	4.970
cyano	N#CCNS(=O)(=O)c1cccc(O)c1	N#CCNS(=O)(=O)c1cc[c]c(O)c1 + [H]	4.940
methoxy	COCNS(=O)(=O)c1cccc(O)c1	COCNS(=O)(=O)c1cc[c]c(O)c1 + [H]	4.945
carbamoyl	NC(=O)CNS(=O)(=O)c1cccc(O)c1	NC(=O)CNS(=O)(=O)c1cc[c]c(O)c1 + [H]	4.926
nitro	O=[N+]([O-])CNS(=O)(=O)c1cccc(O)c1	O=[N+]([O-])CNS(=O)(=O)c1cc[c]c(O)c1 + [H]	4.949
methoxycarbonyl	COC(=O)CNS(=O)(=O)c1cccc(O)c1	COC(=O)CNS(=O)(=O)c1cc[c]c(O)c1 + [H]	4.992
methylthio	CSCNS(=O)(=O)c1cccc(O)c1	CSCNS(=O)(=O)c1cc[c]c(O)c1 + [H]	4.946
dimethylamino	CN(C)CNS(=O)(=O)c1cccc(O)c1	CN(C)CNS(=O)(=O)c1cc[c]c(O)c1 + [H]	4.967
ethynyl	C#CCNS(=O)(=O)c1cccc(O)c1	C#CCNS(=O)(=O)c1cc[c]c(O)c1 + [H]	4.949
methylsulfonyl	CS(=O)(=O)CNS(=O)(=O)c1cccc(O)c1	CS(=O)(=O)CNS(=O)(=O)c1cc[c]c(O)c1 + [H]	4.945
phenyl	O=S(=O)(NCc1ccccc1)c1cccc(O)c1	O=S(=O)(NCc1ccccc1)c1cc[c]c(O)c1 + [H]	4.989
acetamido	CC(=O)NCNS(=O)(=O)c1cccc(O)c1	CC(=O)NCNS(=O)(=O)c1cc[c]c(O)c1 + [H]	4.931
chloro	O=S(=O)(NCCl)c1cccc(O)c1	O=S(=O)(NCCl)c1cc[c]c(O)c1 + [H]	4.937
methyl	CCNS(=O)(=O)c1cccc(O)c1	CCNS(=O)(=O)c1cc[c]c(O)c1 + [H]	4.946
trifluoromethyl	O=S(=O)(NCC(F)(F)F)c1cccc(O)c1	O=S(=O)(NCC(F)(F)F)c1cc[c]c(O)c1 + [H]	4.946
vinyl	C=CCNS(=O)(=O)c1cccc(O)c1	C=CCNS(=O)(=O)c1cc[c]c(O)c1 + [H]	4.929
tert-butyl	CC(C)(C)CNS(=O)(=O)c1cccc(O)c1	CC(C)(C)CNS(=O)(=O)c1cc[c]c(O)c1 + [H]	4.944
carboxy	O=C(O)CNS(=O)(=O)c1cccc(O)c1	O=C(O)CNS(=O)(=O)c1cc[c]c(O)c1 + [H]	4.953
ethyl	CCCNS(=O)(=O)c1cccc(O)c1	CCCNS(=O)(=O)c1cc[c]c(O)c1 + [H]	4.945
aminomethyl	NCCNS(=O)(=O)c1cccc(O)c1	NCCNS(=O)(=O)c1cc[c]c(O)c1 + [H]	4.947
cyclopropyl	O=S(=O)(NCC1CC1)c1cccc(O)c1	O=S(=O)(NCC1CC1)c1cc[c]c(O)c1 + [H]	4.928
hydroxy	O=S(=O)(NCO)c1cccc(O)c1	O=S(=O)(NCO)c1cc[c]c(O)c1 + [H]	4.950

substituent	molecule	product	bond dissociation enthalpy (eV)
H	COC(=O)C(O)SC	CO[C]=O + CS[CH]O	3.726
methyl	CCOC(=O)C(O)SC	CCO[C]=O + CS[CH]O	3.723
dimethylamino	CSC(O)C(=O)OCN(C)C	CS[CH]O + CN(C)CO[C]=O	3.696
acetoxy	CSC(O)C(=O)OCOC(C)=O	CS[CH]O + CC(=O)OCO[C]=O	3.759
chloro	CSC(O)C(=O)OCCl	CS[CH]O + O=[C]OCCl	3.749
phenyl	CSC(O)C(=O)OCc1ccccc1	CS[CH]O + O=[C]OCc1ccccc1	3.702
vinyl	C=CCOC(=O)C(O)SC	C=CCO[C]=O + CS[CH]O	3.739
ethyl	CCCOC(=O)C(O)SC	CCCO[C]=O + CS[CH]O	3.729
hydroxymethyl	CSC(O)C(=O)OCCO	CS[CH]O + O=[C]OCCO	3.730
carbamoyl	CSC(O)C(=O)OCC(N)=O	CS[CH]O + NC(=O)CO[C]=O	3.840
methoxycarbonyl	COC(=O)COC(=O)C(O)SC	COC(=O)CO[C]=O + CS[CH]O	3.808
cyclopropyl	CSC(O)C(=O)OCC1CC1	CS[CH]O + O=[C]OCC1CC1	3.740
formyl	CSC(O)C(=O)OCC=O	CS[CH]O + O=[C]OCC=O	3.808
ethynyl	C#CCOC(=O)C(O)SC	C#CCO[C]=O + CS[CH]O	3.744
benzyl	CSC(O)C(=O)OCCc1ccccc1	CS[CH]O + O=[C]OCCc1ccccc1	3.714
isopropyl	CSC(O)C(=O)OCC(C)C	CS[CH]O + CC(C)CO[C]=O	3.752
aminomethyl	CSC(O)C(=O)OCCN	CS[CH]O + NCCO[C]=O	3.724
trifluoromethyl	CSC(O)C(=O)OCC(F)(F)F	CS[CH]O + O=[C]OCC(F)(F)F	3.768
methoxy	COCOC(=O)C(O)SC	COCO[C]=O + CS[CH]O	3.670
bromo	CSC(O)C(=O)OCBr	CS[CH]O + O=[C]OCBr	3.735
nitro	CSC(O)C(=O)OC[N+](=O)[O-]	CS[CH]O + O=[C]OC[N+](=O)[O-]	3.817
acetamido	CSC(O)C(=O)OCNC(C)=O	CS[CH]O + CC(=O)NCO[C]=O	3.693
tert-butyl	CSC(O)C(=O)OCC(C)(C)C	CS[CH]O + CC(C)(C)CO[C]=O	3.719
hydroxy	CSC(O)C(=O)OCO	CS[CH]O + O=[C]OCO	3.740
acetyl	CSC(O)C(=O)OCC(C)=O	CS[CH]O + CC(=O)CO[C]=O	3.781
cyano	CSC(O)C(=O)OCC#N	CS[CH]O + N#CCO[C]=O	3.793
fluoro	CSC(O)C(=O)OCF	CS[CH]O + O=[C]OCF	3.705
amino	CSC(O)C(=O)OCN	CS[CH]O + NCO[C]=O	3.709
methylsulfonyl	CSC(O)C(=O)OCS(C)(=O)=O	CS[CH]O + CS(=O)(=O)CO[C]=O	3.748
carboxy	CSC(O)C(=O)OCC(=O)O	CS[CH]O + O=[C]OCC(=O)O	3.808
mercapto	CSC(O)C(=O)OCS	CS[CH]O + O=[C]OCS	3.737
methylthio	CSCOC(=O)C(O)SC	CSCO[C]=O + CS[CH]O	3.703

substituent	molecule	product	bond dissociation enthalpy (eV)
dimethylphosphino	COC(O)(CC=O)P(C)C	CO[C](CC=O)P(C)C + [OH]	4.029
chloro	COC(O)(Cl)CC=O	CO[C](Cl)CC=O + [OH]	4.406
4-cyanophenyl	COC(O)(CC=O)c1ccc(C#N)cc1	CO[C](CC=O)c1ccc(C#N)cc1 + [OH]	3.957
difluoromethyl	COC(O)(CC=O)C(F)F	CO[C](CC=O)C(F)F + [OH]	4.292
hydroxy	COC(O)(O)CC=O	CO[C](O)CC=O + [OH]	4.433
phenoxy	COC(O)(CC=O)Oc1ccccc1	CO[C](CC=O)Oc1ccccc1 + [OH]	4.490
H	COC(O)CC=O	CO[CH]CC=O + [OH]	4.318